Geometry, computed (isolated molecules, Å, at the energy minimum)

C[C@H]1CC[C@H]1[S@](C)=O, C6H12OS

Rotational constants (GHz): 2.873, 1.340, 1.039

20
C[C@H]1CC[C@H]1[S@](C)=O
C 0.206 1.915 -1.078
C -0.549 0.602 -1.166
C 0.235 -0.503 -1.919
C 0.691 -1.079 -0.559
C -0.459 -0.292 0.100
S -0.116 0.525 1.660
C 0.019 -0.989 2.619
O -1.368 1.198 2.086
H -0.273 2.601 -0.380
H 0.239 2.389 -2.058
H 1.234 1.761 -0.747
H -1.566 0.777 -1.509
H -0.426 -1.191 -2.442
H 1.013 -0.164 -2.601
H 0.686 -2.159 -0.433
H 1.665 -0.690 -0.258
H -1.363 -0.886 0.246
H -0.922 -1.532 2.545
H 0.205 -0.699 3.650
H 0.849 -1.584 2.243

C[C@H]1CC[C@H]1[S@@](C)=O, C6H12OS

Rotational constants (GHz): 2.716, 1.424, 1.223

20
C[C@H]1CC[C@H]1[S@@](C)=O
C -1.564 -1.386 1.096
C -1.266 0.029 0.647
C -0.338 0.906 1.517
C 0.330 1.447 0.234
C -0.312 0.282 -0.554
S 0.825 -1.085 -0.859
C 1.758 -0.269 -2.160
O 1.739 -1.181 0.309
H -2.181 -1.369 1.995
H -2.104 -1.944 0.330
H -0.645 -1.923 1.330
H -2.198 0.560 0.446
H -0.815 1.629 2.175
H 0.359 0.291 2.081
H 1.417 1.483 0.240
H -0.068 2.408 -0.087
H -0.779 0.499 -1.516
H 2.131 0.685 -1.792
H 2.589 -0.927 -2.399
H 1.124 -0.135 -3.034

C[C@H]1CC[C@@H]1[S@](C)=O, C6H12OS

Rotational constants (GHz): 2.876, 1.197, 1.073

20
C[C@H]1CC[C@@H]1[S@](C)=O
C -1.951 0.719 1.432
C -1.153 0.562 0.160
C -0.404 1.782 -0.421
C 0.772 0.850 -0.787
C 0.209 -0.163 0.229
S 0.163 -1.897 -0.255
C 1.943 -2.129 -0.310
O -0.311 -1.928 -1.662
H -2.296 -0.245 1.805
H -1.346 1.187 2.211
H -2.827 1.347 1.267
H -1.749 0.096 -0.627
H -0.127 2.478 0.372
H -0.884 2.328 -1.230
H 1.784 1.212 -0.627
H 0.669 0.454 -1.797
H 0.665 -0.100 1.219
H 2.122 -3.145 -0.653
H 2.357 -1.992 0.688
H 2.366 -1.415 -1.014

C[C@H]1CC[C@H]1c1ccc(C(F)(F)F)cc1, C12H13F3

Rotational constants (GHz): 1.693, 0.264, 0.254

28
C[C@H]1CC[C@H]1c1ccc(C(F)(F)F)cc1
C 0.675 -1.693 -1.803
C 0.688 -0.282 -2.358
C -0.433 -0.037 -3.397
C -1.315 0.535 -2.266
C -0.028 0.769 -1.449
C -0.008 0.587 0.037
C -1.176 0.431 0.779
C -1.129 0.252 2.158
C 0.096 0.221 2.807
C 0.159 0.062 4.295
F 0.229 1.248 4.921
F 1.236 -0.636 4.677
F -0.916 -0.567 4.780
C 1.276 0.382 2.083
C 1.217 0.565 0.711
H -0.327 -1.983 -1.483
H 1.001 -2.400 -2.566
H 1.336 -1.792 -0.942
H 1.695 -0.010 -2.674
H -0.802 -0.912 -3.930
H -0.157 0.731 -4.117
H -1.936 -0.242 -1.822
H -1.937 1.399 -2.488
H 0.372 1.756 -1.693
H -2.134 0.449 0.279
H -2.042 0.127 2.722
H 2.228 0.355 2.592
H 2.134 0.685 0.149

C[C@H]1CC[C@@H]1c1ccc(C(F)(F)F)cc1, C12H13F3

Rotational constants (GHz): 1.644, 0.249, 0.244

28
C[C@H]1CC[C@@H]1c1ccc(C(F)(F)F)cc1
C 1.039 -1.050 2.905
C -0.227 -1.040 2.083
C -1.599 -0.929 2.783
C -2.074 -0.057 1.601
C -0.588 0.245 1.291
C -0.123 0.399 -0.122
C 0.630 1.507 -0.510
C 1.071 1.656 -1.819
C 0.757 0.688 -2.763
C 1.261 0.818 -4.167
F 1.403 2.096 -4.534
F 0.440 0.239 -5.050
F 2.462 0.237 -4.321
C 0.011 -0.428 -2.397
C -0.424 -0.566 -1.087
H 1.921 -0.985 2.267
H 1.055 -0.202 3.592
H 1.118 -1.963 3.496
H -0.244 -1.889 1.394
H -2.142 -1.846 2.996
H -1.515 -0.341 3.697
H -2.519 -0.665 0.815
H -2.725 0.790 1.808
H -0.269 1.112 1.875
H 0.871 2.266 0.224
H 1.649 2.523 -2.105
H -0.234 -1.179 -3.134
H -1.006 -1.437 -0.815

C[C@H]1CC[C@@H]1c1ccc(F)cc1, C11H13F

Rotational constants (GHz): 2.353, 0.459, 0.442

25
C[C@H]1CC[C@@H]1c1ccc(F)cc1
C -1.974 -1.992 0.199
C -1.246 -1.059 -0.740
C -2.028 -0.328 -1.853
C -1.120 0.896 -1.618
C -0.809 0.332 -0.210
C 0.546 0.512 0.400
C 1.705 0.165 -0.299
C 2.964 0.332 0.262
C 3.055 0.853 1.541
F 4.271 1.021 2.088
C 1.937 1.206 2.270
C 0.685 1.030 1.687
H -1.324 -2.320 1.011
H -2.331 -2.879 -0.325
H -2.838 -1.491 0.638
H -0.376 -1.554 -1.177
H -2.048 -0.773 -2.845
H -3.050 -0.126 -1.530
H -0.234 0.857 -2.251
H -1.557 1.890 -1.678
H -1.570 0.686 0.492
H 1.629 -0.240 -1.300
H 3.865 0.068 -0.273
H 2.049 1.610 3.265
H -0.200 1.304 2.245